## Enthalpies of homolysis of CC(=O)NN1CCN(C(C)(C)C)CC1, calculated (isolated molecules, 298.15 K, ±0.6 kcal/mol)

| bond | radicals formed | enthalpy of homolysis (kcal/mol) |
| --- | --- | --- |
| C-C | [CH3] + CC(C)(C)N1CCN(N[C]=O)CC1 | 87.9 |
| C-N | C[C]=O + CC(C)(C)N1CCN([NH])CC1 | 76.4 |
| N-N | CC([NH])=O + CC(C)(C)N1CC[N]CC1 | 72.8 |
| C-N | CC(=O)NN1CC[N]CC1 + C[C](C)C | 77.3 |
| C-C | C[C](C)N1CCN(NC(C)=O)CC1 + [CH3] | 81.4 |
| C-H | [CH2]C(=O)NN1CCN(C(C)(C)C)CC1 + [H] | 100.1 |
| N-H | CC(=O)[N]N1CCN(C(C)(C)C)CC1 + [H] | 84.6 |
| C-H | CC(=O)NN1[CH]CN(C(C)(C)C)CC1 + [H] | 95.1 |
| C-H | CC(=O)NN1C[CH]N(C(C)(C)C)CC1 + [H] | 93.8 |
| C-H | [CH2]C(C)(C)N1CCN(NC(C)=O)CC1 + [H] | 101.3 |